Calculated bond dissociation enthalpy by substituent (gas phase, 298.15 K, ±0.5 kcal/mol):

substituent: molecule | product | bond dissociation enthalpy (kcal/mol)
cyclobutyl: CC(=O)OOCC1CCC1 | [CH2]C(=O)OOCC1CCC1 + [H] | 98.8
dihydroxyboryl: CC(=O)OOCB(O)O | [CH2]C(=O)OOCB(O)O + [H] | 99.0
4-chlorophenyl: CC(=O)OOCc1ccc(Cl)cc1 | [CH2]C(=O)OOCc1ccc(Cl)cc1 + [H] | 99.1
mercapto: CC(=O)OOCS | [CH2]C(=O)OOCS + [H] | 99.1
acetamido: CC(=O)NCOOC(C)=O | [CH2]C(=O)OOCNC(C)=O + [H] | 99.6

bromo: C#CCCCBr | C#CC[CH]CBr + [H] | 97.4
dimethylamino: C#CCCCN(C)C | C#CC[CH]CN(C)C + [H] | 99.6
isopropyl: C#CCCCC(C)C | C#CC[CH]CC(C)C + [H] | 99.7
amino: C#CCCCN | C#CC[CH]CN + [H] | 100.4
4-methylphenyl: C#CCCCc1ccc(C)cc1 | C#CC[CH]Cc1ccc(C)cc1 + [H] | 100.5

cyano: N#CCCCCCC=O | N#CCCCC[CH]C=O + [H] | 89.4
tert-butyl: CC(C)(C)CCCCCC=O | CC(C)(C)CCCC[CH]C=O + [H] | 90.5
fluoro: O=CCCCCCF | O=C[CH]CCCCF + [H] | 90.6
formyl: O=CCCCCCC=O | O=C[CH]CCCCC=O + [H] | 90.6
nitro: O=CCCCCC[N+](=O)[O-] | O=C[CH]CCCC[N+](=O)[O-] + [H] | 91.0